## Bonds broken and formed, computed (gas phase, 298.15 K, bond dissociation enthalpies in kcal/mol, ±0.5 kcal/mol)

N#CCOC(=O)C(O)S + C -> CS + N#CCOC(=O)CO
Broken: S-C in N#CCOC(=O)C(O)S 58.1, C-H in C 104.7
Formed: S-C in CS 74.4, C-H in N#CCOC(=O)CO 84.1
ΔH = 162.8 - 158.5 = 4.3 kcal/mol

c1ccc(CCc2cccc(C3CC3)c2)cc1 + OO -> O + OC(Cc1ccccc1)c1cccc(C2CC2)c1
Broken: H-C in c1ccc(CCc2cccc(C3CC3)c2)cc1 90.3, O-O in OO 50.1
Formed: H-O in O 118.6, C-O in OC(Cc1ccccc1)c1cccc(C2CC2)c1 87.5
ΔH = 140.4 - 206.1 = -65.7 kcal/mol

C#CCC(C)N(C)C + Br -> CBr + C#CCC(C)NC
Broken: C-N in C#CCC(C)N(C)C 76.6, Br-H in Br 87.2
Formed: C-Br in CBr 70.2, N-H in C#CCC(C)NC 95.3
ΔH = 163.8 - 165.5 = -1.7 kcal/mol

N#Cc1cscc1Cl + C -> CC#N + Clc1ccsc1
Broken: C-C in N#Cc1cscc1Cl 135.9, C-H in C 104.7
Formed: C-C in CC#N 122.3, C-H in Clc1ccsc1 117.1
ΔH = 240.6 - 239.4 = 1.2 kcal/mol

CS(=O)(=O)c1ccnc(F)n1 + OO -> Oc1ccnc(F)n1 + CS(=O)(=O)O
Broken: C-S in CS(=O)(=O)c1ccnc(F)n1 74.3, O-O in OO 50.1
Formed: C-O in Oc1ccnc(F)n1 117.5, S-O in CS(=O)(=O)O 90.4
ΔH = 124.4 - 207.9 = -83.5 kcal/mol

COc1nccc(CC#N)n1 + S -> COc1nccc(S)n1 + CC#N
Broken: C-C in COc1nccc(CC#N)n1 91.7, S-H in S 90.9
Formed: C-S in COc1nccc(S)n1 85.4, C-H in CC#N 96.3
ΔH = 182.6 - 181.7 = 0.9 kcal/mol